One bond to hydrogen stretched or pressed: calculated positions (Å) and forces (eV/Å, ±0.009); atoms in the order of the SMILES, hydrogens last

molecule,bond,relaxed length (Å),length (Å),"force on H, away from its neighbour (eV/Å)",energy above the relaxed shape (eV)
FC(F)/C(=C/OC(F)(F)F)C1CC1,C13–H20,1.080,1.402,-4.734,1.037

**FC(F)/C(=C/OC(F)(F)F)C1CC1**

F1: at (-2.161, -1.638, -0.345); force (0.010, -0.009, -0.006)
C2: at (-1.967, -0.297, -0.195); force (-0.019, 0.027, -0.001)
F3: at (-2.469, 0.286, -1.317); force (0.003, -0.009, 0.003)
C4: at (-0.520, 0.022, -0.025); force (0.019, -0.044, -0.021)
C5: at (-0.227, 0.753, 1.048); force (0.033, 0.035, 0.042)
O6: at (1.080, 1.122, 1.295); force (-0.018, -0.027, -0.017)
C7: at (1.273, 1.893, 2.386); force (-0.022, 0.009, 0.024)
F8: at (2.561, 2.136, 2.487); force (0.020, 0.009, -0.007)
F9: at (0.859, 1.293, 3.502); force (-0.003, -0.006, -0.003)
F10: at (0.620, 3.051, 2.301); force (0.000, -0.002, -0.005)
C11: at (0.502, -0.417, -0.999); force (0.181, -0.009, 0.060)
C12: at (0.144, -1.002, -2.340); force (0.174, -0.083, -0.076)
C13: at (0.734, -1.885, -1.289); force (3.988, -1.022, -0.476)
H14: at (-2.569, 0.035, 0.650); force (-0.002, -0.008, 0.003)
H15: at (-0.960, 1.093, 1.764); force (0.000, 0.000, 0.000)
H16: at (1.397, 0.187, -0.975); force (-0.036, 0.005, -0.010)
H17: at (-0.901, -1.132, -2.571); force (-0.013, -0.049, -0.012)
H18: at (0.763, -0.710, -3.174); force (-0.021, 0.023, 0.007)
H19: at (0.077, -2.593, -0.809); force (0.227, -0.155, 0.013)
H20: at (2.069, -2.293, -1.424); force (-4.522, 1.316, 0.484)